## Electron affinities of radicals (calculated, isolated molecules, 298.15 K, from a machine-learned potential, ±0.5 kcal/mol)

| radical | anion | electron affinity (kcal/mol) |
| --- | --- | --- |
| N#Cc1ccc(C2CC2)c([O])c1 | N#Cc1ccc(C2CC2)c([O-])c1 | 65.7 |